Reaction thermochemistry, computed (gas phase, 298.15 K, machine-learned potential, ±0.6 kcal/mol)

reaction                                                           type                                                 ΔH (kcal/mol)  ΔG (kcal/mol)
Cc1cc2c(o1)NCC2 + ClCl = ClCc1cc2c(o1)NCC2 + Cl                    chlorination of a saturated carbon                   -27.1          -26.7
Cc1cc2c(o1)NCC2 + ClCl = Cc1cc2c(o1)NC(Cl)C2 + Cl                  chlorination of a saturated carbon                   -33.3          -32.8
Cc1cc2c(o1)NCC2 + ClCl = Cc1oc2c(c1Cl)CCN2 + Cl                    chlorination of the aromatic ring                    -27.7          -27.4
Cc1cc2c(o1)NCC2 + O[N+](=O)[O-] = Cc1oc2c(c1[N+](=O)[O-])CCN2 + O  nitration of the aromatic ring with nitric acid      -29.6          -28.7
CC(=O)c1cn[nH]n1 + C#N = CC(O)(C#N)c1cn[nH]n1                      addition of hydrogen cyanide to the carbonyl group   -6.6           5.0
CC(=O)c1cn[nH]n1 + NO = CC(=NO)c1cn[nH]n1 + O                      oxime formation                                      -11.4          -9.9
CC(=O)c1cn[nH]n1 + ClCl = O=C(CCl)c1cn[nH]n1 + Cl                  chlorination of a saturated carbon                   -23.6          -23.0
CC(=O)c1cn[nH]n1 + ClCl = CC(=O)c1n[nH]nc1Cl + Cl                  chlorination of the aromatic ring                    -23.9          -23.3
CC(N)C(=O)O + ClCl = NC(CCl)C(=O)O + Cl                            chlorination of a saturated carbon                   -27.9          -26.7
CC(N)C(=O)O + CN = CNC(=O)C(C)N + O                                condensation of the acid with methylamine            -8.5           -7.7
CC(N)C(=O)O + ClCl = CC(N)(Cl)C(=O)O + Cl                          chlorination of a saturated carbon                   -32.4          -31.2
CC(N)C(=O)O + C = CC(C)N + O=CO                                    exchange of groups with methane                      8.7            7.1
CSc1cnco1 + O[N+](=O)[O-] = CSc1cnc([N+](=O)[O-])o1 + O            nitration of the aromatic ring with nitric acid      -19.6          -18.4
CSc1cnco1 + O[N+](=O)[O-] = CSc1ocnc1[N+](=O)[O-] + O              nitration of the aromatic ring with nitric acid      -26.1          -24.5
CSc1cnco1 + OO = CS(=O)c1cnco1 + O                                 oxidation of the sulfur atom with hydrogen peroxide  -46.9          -45.7
CSc1cnco1 + ClCl = CSc1cnc(Cl)o1 + Cl                              chlorination of the aromatic ring                    -25.6          -25.0
COCC=C=CN + Cl = COCC(Cl)C=CN                                      addition of hydrogen chloride to the C=C bond        -29.8          -19.0
COCC=C=CN + ClCl = COC(Cl)C=C=CN + Cl                              chlorination of a saturated carbon                   -34.1          -33.5
COCC=C=CN + Br = COCC=CC(N)Br                                      addition of hydrogen bromide to the C=C bond         -30.9          -19.5
COCC=C=CN + [H][H] = COCC=CCN                                      hydrogenation of the C=C bond                        -37.7          -28.9
SCN1CCOC1 + ClCl = SC(Cl)N1CCOC1 + Cl                              chlorination of a saturated carbon                   -29.8          -29.6
SCN1CCOC1 + ClCl = SCN1COC(Cl)C1 + Cl                              chlorination of a saturated carbon                   -32.6          -32.2